**Proton affinities, calculated (gas phase, 298.15 K, ±0.5 kcal/mol)**

**CC(=O)c1ccc(C=O)nc1**

ion formed               atom  proton affinity (kcal/mol)
CC(=O)c1ccc(C=O)[nH+]c1  N     215.7
CC(=O)c1ccc(C=[OH+])nc1  O     197.9
CC(=[OH+])c1ccc(C=O)nc1  O     194.5

**CC(=O)c1ccc(CO)cn1**

ion formed               atom  proton affinity (kcal/mol)
CC(=O)c1ccc(CO)c[nH+]1   N     226.5
CC(=[OH+])c1ccc(CO)cn1   O     212.7
CC(=O)c1ccc(C[OH2+])cn1  O     182.8

**CC(=O)c1ccc(CO)nc1**

ion formed              atom  proton affinity (kcal/mol)
CC(=O)c1ccc(CO)[nH+]c1  N     224.6
CC(=[OH+])c1ccc(CO)nc1  O     201.9

**CC(=O)c1ccc(Cc2ccccc2)nc1**

ion formed                     atom  proton affinity (kcal/mol)
CC(=O)c1ccc(Cc2ccccc2)[nH+]c1  N     228.8
CC(=[OH+])c1ccc(Cc2ccccc2)nc1  O     204.5

**CC(=O)c1ccc(Cl)cn1**

ion formed              atom  proton affinity (kcal/mol)
CC(=O)c1ccc(Cl)c[nH+]1  N     217.0
CC(=[OH+])c1ccc(Cl)cn1  O     206.3

**CC(=O)c1ccc(F)cn1**

ion formed             atom  proton affinity (kcal/mol)
CC(=O)c1ccc(F)c[nH+]1  N     215.8
CC(=[OH+])c1ccc(F)cn1  O     205.9

**CC(=O)c1ccc(N(C)C)cn1**

ion formed                 atom  proton affinity (kcal/mol)
CC(=O)c1ccc(N(C)C)c[nH+]1  N     232.7
CC(=O)c1ccc([NH+](C)C)cn1  N     214.9

**CC(=O)c1ccc(N)cn1**

ion formed              atom  proton affinity (kcal/mol)
CC(=O)c1ccc(N)c[nH+]1   N     227.7
CC(=[OH+])c1ccc(N)cn1   O     220.0
CC(=O)c1ccc([NH3+])cn1  N     199.4

**CC(=O)c1ccc(N)nc1**

ion formed              atom  proton affinity (kcal/mol)
CC(=O)c1ccc(N)[nH+]c1   N     222.2
CC(=O)c1ccc([NH3+])nc1  N     203.2

**CC(=O)c1ccc(O)cn1**

ion formed              atom  proton affinity (kcal/mol)
CC(=O)c1ccc(O)c[nH+]1   N     222.1
CC(=[OH+])c1ccc(O)cn1   O     212.3
CC(=O)c1ccc([OH2+])cn1  O     166.8

**CC(=O)c1ccc(O)nc1**

ion formed              atom  proton affinity (kcal/mol)
CC(=O)c1ccc(O)[nH+]c1   N     214.5
CC(=[OH+])c1ccc(O)nc1   O     204.9
CC(=O)c1ccc([OH2+])nc1  O     171.6

**CC(=O)c1ccc(S)nc1**

ion formed              atom  proton affinity (kcal/mol)
CC(=O)c1ccc(S)[nH+]c1   N     216.8
CC(=[OH+])c1ccc(S)nc1   O     204.4
CC(=O)c1ccc([SH2+])nc1  S     183.0